Reaction thermochemistry (calculated, gas phase, 298.15 K, ±2 kJ/mol):

reaction: heat of reaction (kJ/mol); ΔG (kJ/mol)
O=NOCC(O)CCO -> C=CC(O)CON=O + O: 47; -1
O=NOCC(O)CCO + O -> OCCC(O)CO + O=NO: 18; 17
NCc1c[nH]cn1 + ClCl -> NC(Cl)c1c[nH]cn1 + Cl: -145; -141
NCc1c[nH]cn1 + ClCl -> NCc1c[nH]c(Cl)n1 + Cl: -115; -113
OCCc1ccncc1 -> C=Cc1ccncc1 + O: 32; -15
OCCc1ccncc1 -> O=CCc1ccncc1 + [H][H]: 79; 41
CCP + C -> CC + CP: 9; 6
CCP + ClCl -> PCCCl + Cl: -122; -121